# Bond strengths of CCc1cc(O)[nH]n1, calculated (gas phase, 298.15 K, ±0.02 eV)

{"bond": "C-C", "radicals_formed": "[CH3] + [CH2]c1cc(O)[nH]n1", "bond_dissociation_enthalpy_ev": 3.444}
{"bond": "C-C", "radicals_formed": "[CH2]C + Oc1c[c]n[nH]1", "bond_dissociation_enthalpy_ev": 4.667}
{"bond": "C-O", "radicals_formed": "CCc1c[c][nH]n1 + [OH]", "bond_dissociation_enthalpy_ev": 5.007}
{"bond": "C-H", "radicals_formed": "[CH2]Cc1cc(O)[nH]n1 + [H]", "bond_dissociation_enthalpy_ev": 4.402}
{"bond": "C-H", "radicals_formed": "C[CH]c1cc(O)[nH]n1 + [H]", "bond_dissociation_enthalpy_ev": 3.851}
{"bond": "C-H", "radicals_formed": "CCc1[c]c(O)[nH]n1 + [H]", "bond_dissociation_enthalpy_ev": 5.226}
{"bond": "O-H", "radicals_formed": "CCc1cc([O])[nH]n1 + [H]", "bond_dissociation_enthalpy_ev": 3.276}
{"bond": "N-H", "radicals_formed": "CCC1=N[N]C(O)=C1 + [H]", "bond_dissociation_enthalpy_ev": 4.035}